One bond to hydrogen stretched or pressed, calculated positions (Å) and forces (eV/Å, ±0.009). Atoms in the order of the SMILES, hydrogens last

molecule,bond,relaxed length (Å),length (Å),"force on H, away from its neighbour (eV/Å)",energy above the relaxed shape (eV)
COc1ccc(C(C)(OC)OC)cc1,C4–H18,1.078,1.295,-4.252,0.559
C=C[C@H](CCl)N=C=O,C4–H14,1.086,1.412,-4.520,1.001
CC#C/C=C/c1cccc(CC)c1,C4–H17,1.082,0.953,6.652,0.381
C=C(CO/C=C/c1ccccc1)c1cccs1,C11–H27,1.081,0.951,6.678,0.381
CSCOCC(C)=O,C7–H16,1.088,1.306,-4.004,0.533
O=C(Nc1ccc(F)cc1)N[N+](=O)[O-],N3–H15,1.010,1.313,-5.166,1.090
C#CCC(CS(C)(=O)=O)(OC)OC,C7–H21,1.086,1.195,-2.715,0.163

**COc1ccc(C(C)(OC)OC)cc1**

30
positions, forces
C -3.033 1.976 -3.257 -0.050 0.023 -0.057
O -3.041 1.964 -1.844 0.006 -0.006 0.006
C -2.053 1.258 -1.232 -0.054 0.047 -0.268
C -1.047 0.568 -1.898 0.241 -0.074 -3.743
C -0.082 -0.126 -1.163 0.058 -0.028 -0.248
C -0.111 -0.140 0.222 -0.041 0.027 0.011
C 0.893 -0.924 1.047 0.009 -0.002 0.015
C 0.254 -2.176 1.624 0.032 -0.015 -0.007
O 1.974 -1.217 0.192 0.011 -0.013 -0.007
C 2.993 -2.015 0.769 -0.003 0.023 0.013
O 1.326 -0.184 2.171 -0.010 0.005 -0.003
C 2.000 1.024 1.853 0.006 0.016 0.022
C -1.129 0.559 0.878 -0.022 0.005 -0.001
C -2.088 1.253 0.165 0.051 -0.037 0.016
H -3.893 2.566 -3.557 -0.010 0.013 0.020
H -2.123 2.439 -3.644 -0.022 -0.008 0.006
H -3.125 0.967 -3.663 -0.005 0.033 0.009
H -0.984 0.557 -3.191 -0.169 0.015 4.249
H 0.702 -0.655 -1.682 -0.003 -0.002 0.020
H -0.636 -1.902 2.184 -0.016 0.005 0.009
H -0.030 -2.846 0.814 -0.006 -0.002 0.002
H 0.942 -2.682 2.298 -0.010 0.007 -0.007
H 3.259 -1.658 1.764 -0.001 -0.004 -0.011
H 2.694 -3.062 0.831 -0.007 -0.009 0.003
H 3.854 -1.932 0.112 0.002 0.004 -0.007
H 1.371 1.685 1.254 0.008 -0.003 0.001
H 2.926 0.830 1.311 -0.007 0.000 0.000
H 2.226 1.502 2.803 -0.002 -0.012 -0.021
H -1.155 0.566 1.960 0.004 0.000 0.002
H -2.875 1.801 0.665 0.011 -0.008 -0.024

**C=C[C@H](CCl)N=C=O**

14
positions, forces
C -0.315 1.793 1.272 0.013 -0.027 -0.007
C -0.549 1.272 0.072 -0.003 0.040 0.009
C 0.134 0.053 -0.482 -0.184 0.191 -0.245
C -0.918 -1.016 -0.747 -2.649 1.191 -2.448
Cl -0.212 -2.427 -1.572 -0.128 0.179 0.045
N 1.140 -0.429 0.431 -0.069 -0.045 0.029
C 2.000 -1.273 0.331 -0.003 -0.015 -0.020
O 2.877 -2.041 0.377 0.004 -0.003 0.007
H -0.852 2.666 1.609 -0.004 0.017 0.001
H 0.421 1.358 1.933 0.002 -0.002 0.010
H -1.284 1.720 -0.587 0.021 -0.024 0.008
H 0.603 0.311 -1.435 0.006 -0.002 0.004
H -1.347 -1.362 0.189 -0.232 0.061 -0.150
H -1.935 -0.507 -1.584 3.225 -1.562 2.757

**CC#C/C=C/c1cccc(CC)c1**

27
positions, forces
C 5.420 2.779 -1.374 0.017 -0.025 -0.019
C 4.218 2.291 -0.707 -0.041 -0.005 0.025
C 3.216 1.886 -0.164 0.082 0.011 -0.137
C 2.048 1.421 0.501 0.281 -1.147 -6.281
C 1.052 0.776 -0.134 0.034 -0.005 -0.131
C -0.177 0.269 0.476 -0.005 -0.002 -0.009
C -0.475 0.411 1.837 -0.002 0.002 0.003
C -1.663 -0.090 2.346 0.028 0.018 -0.018
C -2.573 -0.738 1.514 0.002 -0.003 0.016
C -2.301 -0.893 0.157 -0.005 -0.004 0.014
C -3.246 -1.643 -0.740 -0.021 -0.009 -0.019
C -2.879 -3.123 -0.837 -0.027 0.011 0.000
C -1.103 -0.385 -0.341 0.014 0.007 -0.016
H 5.232 3.736 -1.857 -0.005 0.009 -0.003
H 6.230 2.914 -0.659 0.003 0.000 0.005
H 5.751 2.075 -2.135 -0.004 0.014 0.015
H 1.998 1.586 1.438 -0.373 1.149 6.541
H 1.155 0.609 -1.200 -0.026 -0.014 -0.011
H 0.216 0.915 2.497 0.012 0.004 0.005
H -1.887 0.029 3.397 -0.002 0.001 0.009
H -3.499 -1.121 1.921 -0.008 -0.004 0.001
H -3.234 -1.198 -1.736 0.002 0.000 0.011
H -4.264 -1.543 -0.358 0.017 0.000 -0.005
H -1.874 -3.242 -1.240 0.011 -0.009 -0.004
H -3.573 -3.660 -1.483 0.013 0.015 0.005
H -2.899 -3.587 0.148 0.003 -0.011 0.005
H -0.881 -0.495 -1.397 0.001 -0.001 -0.001

**C=C(CO/C=C/c1ccccc1)c1cccs1**

31
positions, forces
C 2.525 1.824 -2.792 0.051 -0.015 0.015
C 2.363 1.152 -1.645 -0.013 0.007 -0.026
C 0.989 0.992 -1.067 0.016 -0.044 0.030
O 0.650 -0.390 -1.067 0.020 0.022 -0.008
C -0.534 -0.710 -0.498 -0.004 -0.035 -0.003
C -1.434 0.126 0.037 -0.008 0.049 0.006
C -2.694 -0.319 0.643 0.029 -0.043 0.011
C -3.755 0.585 0.745 -0.005 -0.012 -0.005
C -4.972 0.205 1.297 -0.041 0.018 0.011
C -5.153 -1.090 1.765 0.085 0.088 -0.057
C -4.100 -1.998 1.685 0.743 6.014 -2.262
C -2.883 -1.616 1.138 -0.046 0.135 -0.033
C 3.469 0.583 -0.878 0.007 0.004 0.017
C 3.398 -0.112 0.304 -0.025 -0.012 0.015
C 4.668 -0.511 0.797 0.015 0.018 -0.015
C 5.688 -0.115 -0.020 -0.030 -0.003 0.002
S 5.111 0.742 -1.385 0.000 -0.004 0.008
H 3.503 1.989 -3.225 -0.022 -0.005 0.003
H 1.673 2.225 -3.321 -0.025 0.013 -0.010
H 0.265 1.548 -1.665 -0.012 0.019 -0.012
H 0.956 1.368 -0.039 0.001 0.005 -0.008
H -0.690 -1.779 -0.534 -0.002 0.014 0.004
H -1.273 1.196 0.006 0.002 -0.015 -0.006
H -3.624 1.594 0.375 -0.002 0.006 0.004
H -5.779 0.923 1.361 0.005 0.006 -0.003
H -6.097 -1.389 2.198 -0.015 -0.006 0.006
H -4.209 -2.882 2.017 -0.761 -6.212 2.331
H -2.067 -2.325 1.116 0.003 -0.013 0.002
H 2.463 -0.346 0.792 0.016 0.006 -0.015
H 4.817 -1.067 1.709 -0.001 0.001 -0.005
H 6.744 -0.279 0.105 0.024 -0.007 0.005

**CSCOCC(C)=O**

18
positions, forces
C 0.601 -2.647 0.469 0.019 0.015 0.003
S 0.218 -2.175 -1.227 0.008 -0.004 -0.005
C 1.122 -0.614 -1.273 0.009 -0.013 -0.011
O 0.612 0.385 -0.427 -0.029 -0.004 -0.014
C -0.625 0.903 -0.872 0.019 -0.036 -0.004
C -1.170 1.905 0.123 0.241 0.035 0.000
C -0.632 1.871 1.524 3.372 0.608 -0.079
O -2.037 2.671 -0.231 -0.025 0.012 0.048
H 0.238 -1.895 1.164 0.003 0.003 0.000
H 0.094 -3.588 0.662 -0.006 -0.012 0.004
H 1.673 -2.784 0.596 -0.014 -0.001 -0.005
H 1.113 -0.292 -2.318 0.001 -0.004 0.001
H 2.148 -0.786 -0.955 -0.018 0.001 -0.002
H -1.363 0.099 -0.976 0.010 0.008 -0.003
H -0.521 1.398 -1.842 -0.001 -0.001 0.005
H 0.653 2.104 1.509 -3.940 -0.712 0.033
H -1.150 2.609 2.126 0.145 0.079 0.026
H -0.763 0.873 1.945 0.205 0.025 0.003

**O=C(Nc1ccc(F)cc1)N[N+](=O)[O-]**

20
positions, forces
O 0.255 -1.665 1.933 -0.003 -0.088 0.241
C 0.429 -1.753 0.740 -0.076 0.474 -0.531
N 0.270 -0.809 -0.201 0.888 -1.143 -4.440
C -0.149 0.523 0.004 0.108 -0.303 -0.153
C -0.252 1.320 -1.137 -0.037 0.080 0.038
C -0.658 2.642 -1.039 0.005 0.017 -0.009
C -0.957 3.150 0.211 0.008 -0.054 0.047
F -1.351 4.429 0.316 -0.009 0.032 0.000
C -0.862 2.380 1.354 0.002 0.024 -0.054
C -0.454 1.054 1.255 -0.028 0.079 0.089
N 0.858 -3.029 0.273 0.085 -0.142 -0.296
N 1.141 -3.482 -0.987 -0.076 -0.147 0.875
O 1.485 -4.644 -1.056 -0.023 0.172 -0.184
O 1.029 -2.706 -1.927 0.047 0.149 -0.681
H 0.533 -1.187 -1.431 -0.889 0.891 5.052
H -0.014 0.904 -2.107 0.003 -0.011 0.014
H -0.741 3.271 -1.912 -0.004 0.007 -0.010
H -1.103 2.814 2.312 -0.007 0.009 0.023
H -0.373 0.442 2.137 -0.002 -0.006 -0.016
H 0.979 -3.741 0.976 0.012 -0.042 -0.004

**C#CCC(CS(C)(=O)=O)(OC)OC**

27
positions, forces
C -0.266 1.075 -3.303 -0.012 0.013 0.091
C -0.473 1.248 -2.128 0.009 -0.011 -0.070
C -0.718 1.431 -0.702 -0.012 -0.010 -0.013
C -0.648 0.116 0.084 0.034 -0.015 0.024
C 0.725 -0.562 -0.028 -0.016 -0.012 0.003
S 2.073 0.254 0.809 -0.047 0.041 -0.099
C 3.470 -0.554 0.092 0.081 0.480 -2.423
O 2.040 -0.092 2.201 0.033 -0.010 -0.017
O 2.120 1.632 0.416 -0.006 0.011 0.024
O -0.999 0.482 1.385 -0.008 0.003 0.015
C -1.095 -0.583 2.327 0.000 -0.006 -0.039
O -1.499 -0.878 -0.434 -0.017 0.010 -0.013
C -2.855 -0.486 -0.592 -0.005 -0.004 0.030
H -0.086 0.940 -4.340 0.002 -0.001 -0.021
H 0.016 2.113 -0.280 -0.001 0.004 0.005
H -1.705 1.863 -0.539 0.009 0.003 0.000
H 0.987 -0.616 -1.084 0.006 0.002 -0.003
H 0.668 -1.571 0.377 0.001 0.007 0.003
H 4.337 -0.131 0.594 0.027 0.029 -0.071
H 3.410 -1.622 0.283 -0.002 0.000 -0.084
H 3.509 -0.315 -1.078 -0.083 -0.544 2.659
H -0.110 -0.978 2.572 0.000 -0.005 0.003
H -1.532 -0.147 3.219 -0.005 0.006 0.012
H -1.740 -1.377 1.952 0.006 0.012 0.006
H -3.417 -1.402 -0.747 0.000 0.001 -0.004
H -3.226 0.021 0.300 0.007 -0.009 -0.008
H -2.979 0.160 -1.462 0.003 0.003 -0.011